## Computed bond lengths and angles (gas phase, atoms numbered as in the SMILES, hydrogens last)

### CN(C)C[P@@](C)[C@@H]1C[C@H]2C[C@H]2CCCS1

bond,length (Å)
C1-N2,1.452
N2-C3,1.452
N2-C4,1.455
C4-P5,1.856
P5-C6,1.838
P5-C7,1.867
C7-C8,1.535
C8-C9,1.502
C9-C10,1.505
C10-C11,1.506
C11-C12,1.509
C12-C13,1.527
C13-C14,1.526
C14-S15,1.816
S15-C7,1.813
C11-C9,1.504

angle,value (degrees)
C1-N2-C3,110.4
C1-N2-C4,111.2
C3-N2-C4,110.3
N2-C4-P5,113.1
C4-P5-C6,97.3
C4-P5-C7,105.3
C6-P5-C7,99.8
P5-C7-C8,112.4
P5-C7-S15,112.0
C8-C7-S15,114.6
C7-C8-C9,113.8
C8-C9-C10,120.4
C8-C9-C11,121.3
C10-C9-C11,60.1

### CN(C)C[P@@](C)[C@H]1C[C@@H]2C[C@H]2CCCS1

bond,length (Å)
C1-N2,1.452
N2-C3,1.452
N2-C4,1.455
C4-P5,1.856
P5-C6,1.836
P5-C7,1.863
C7-C8,1.533
C8-C9,1.498
C9-C10,1.504
C10-C11,1.503
C11-C12,1.499
C12-C13,1.528
C13-C14,1.531
C14-S15,1.830
S15-C7,1.827
C11-C9,1.499

angle,value (degrees)
C1-N2-C3,110.1
C1-N2-C4,110.5
C3-N2-C4,111.2
N2-C4-P5,112.8
C4-P5-C6,97.3
C4-P5-C7,99.7
C6-P5-C7,98.7
P5-C7-C8,114.0
P5-C7-S15,110.1
C8-C7-S15,114.8
C7-C8-C9,111.7
C8-C9-C10,123.1
C8-C9-C11,118.5
C10-C9-C11,60.1